# Boat cut from germanium, Ge23H34, heated, 1.5 ps at each temperature, calculated

{"temperature (K)": "300", "bonds left from before heating": "100%", "pieces": "1", "outcome": "holds its shape"}
{"temperature (K)": "700", "bonds left from before heating": "100%", "pieces": "1", "outcome": "holds its shape"}
{"temperature (K)": "1100", "bonds left from before heating": "100%", "pieces": "1", "outcome": "holds its shape"}
{"temperature (K)": "1600", "bonds left from before heating": "100%", "pieces": "1", "outcome": "holds its shape"}
{"temperature (K)": "2200", "bonds left from before heating": "90%", "pieces": "3", "outcome": "loses a piece"}

Pieces at the end of 2200 K: Ge22H30, GeH2 and H2 (hydrogen)

---

# Cactus cut from cubic boron nitride, B14H34N14, heated, 1.5 ps at each temperature

| temperature (K) | bonds left from before heating | pieces | outcome |
| --- | --- | --- | --- |
| 300 | 100% | 1 | holds its shape |
| 700 | 100% | 1 | holds its shape |
| 1100 | 100% | 1 | holds its shape |
| 1600 | 100% | 1 | holds its shape |
| 2200 | 82% | 3 | loses a piece |

Pieces at the end of 2200 K: B13H26N11, BH5N2 and H3N

---

# Car cut from lithium fluoride, Li21F21, heated, 1.5 ps at each temperature

| temperature (K) | bonds left from before heating | pieces | outcome |
| --- | --- | --- | --- |
| 300 | 94% | 1 | bends but holds |
| 700 | 84% | 1 | rearranges |
| 1100 | 68% | 1 | loses its order |
| 1600 | 39% | 1 | loses its order and draws into a ball |
| 2200 | 24% | 1 | loses its order |